Calculated isomers (isolated molecules, 298.15 K):

C14H19NO4 (±0.3 kcal/mol):

isomer: relative enthalpy (kcal/mol)
COC(=O)[C@H]1CC[C@@H](C(=O)c2cc(CN)oc2C)C1: 0.0
COC(=O)[C@H]1CC[C@H](C(=O)c2cc(CN)oc2C)C1: 0.2

C7H9NO4 (±0.2 kcal/mol):

NC(=O)[C@H]1C(=O)OC[C@@H]1[C@H]1CO1: 0.0
NC(=O)[C@H]1C(=O)OC[C@@H]1[C@@H]1CO1: 0.3
NC(=O)[C@H]1C(=O)OC[C@H]1[C@@H]1CO1: 1.5
NC(=O)[C@H]1C(=O)OC[C@H]1[C@H]1CO1: 1.5

C9H15NO2SSi (±0.6 kcal/mol):

C[Si](C)(C)NS(=O)(=O)c1ccccc1: 0.0
C[Si](C)(C)c1cccnc1S(C)(=O)=O: 28.1

C12H16BrNO6 (±0.3 kcal/mol):

CCO[C@H]1CO[C@]2(C=O)[C@H]([C@@H]1Br)[C@H]2C(=O)OC/C=N\O: 0.0
CCO[C@H]1CO[C@]2(C=O)[C@H]([C@H]1Br)[C@H]2C(=O)OC/C=N\O: 2.6
CCO[C@H]1CO[C@]2(C=O)[C@H]([C@H]1Br)[C@@H]2C(=O)OC/C=N\O: 6.5